Conformers (computed, gas phase, atoms numbered as in the SMILES, hydrogens last, from a machine-learned potential, ±0.004 eV)

CC#C[C@H](Br)CO:

| conformer | shape | relative energy (eV) |
| --- | --- | --- |
| 1 | C3-C4-C6-O7 -176°; C4-C6-O7-H14 -62° | 0.000 |
| 2 | C3-C4-C6-O7 58°; C4-C6-O7-H14 59° | 0.059 |
| 3 | C3-C4-C6-O7 56°; C4-C6-O7-H14 -52° | 0.084 |
| 4 | C3-C4-C6-O7 -62°; C4-C6-O7-H14 -74° | 0.119 |
| 5 | C3-C4-C6-O7 -172°; C4-C6-O7-H14 -165° | 0.131 |

C[Si](C)(C)[C@H](Br)CO:

| conformer | shape | relative energy (eV) |
| --- | --- | --- |
| 1 | C1-Si2-C5-Br6 52°; Si2-C5-C7-O8 55°; C5-C7-O8-H21 62° | 0.000 |
| 2 | C1-Si2-C5-Br6 -177°; Si2-C5-C7-O8 -175°; C5-C7-O8-H21 -58° | 0.001 |
| 3 | C1-Si2-C5-Br6 -48°; Si2-C5-C7-O8 -57°; C5-C7-O8-H21 -73° | 0.089 |
| 4 | C1-Si2-C5-Br6 172°; Si2-C5-C7-O8 49°; C5-C7-O8-H21 165° | 0.095 |
| 5 | C1-Si2-C5-Br6 -176°; Si2-C5-C7-O8 -171°; C5-C7-O8-H21 -168° | 0.124 |

Cc1ccc([C@H](Br)CO)cc1:

| conformer | shape | relative energy (eV) |
| --- | --- | --- |
| 1 | C4-C5-C6-Br7 -123°; C5-C6-C8-O9 -176°; C6-C8-O9-H20 -59° | 0.000 |
| 2 | C4-C5-C6-Br7 -119°; C5-C6-C8-O9 -61°; C6-C8-O9-H20 63° | 0.022 |
| 3 | C4-C5-C6-Br7 -84°; C5-C6-C8-O9 67°; C6-C8-O9-H20 57° | 0.054 |
| 4 | C4-C5-C6-Br7 46°; C5-C6-C8-O9 58°; C6-C8-O9-H20 -61° | 0.108 |
| 5 | C4-C5-C6-Br7 -116°; C5-C6-C8-O9 -61°; C6-C8-O9-H20 -72° | 0.111 |

O=C[C@H](Br)CO:

| conformer | shape | relative energy (eV) |
| --- | --- | --- |
| 1 | O1-C2-C3-Br4 125°; C2-C3-C5-O6 -65°; C3-C5-O6-H11 71°; hydrogen bond O6-H···O1 2.22 Å | 0.000 |
| 2 | O1-C2-C3-Br4 124°; C2-C3-C5-O6 59°; C3-C5-O6-H11 -66°; hydrogen bond O6-H···O1 2.19 Å | 0.061 |
| 3 | O1-C2-C3-Br4 126°; C2-C3-C5-O6 -176°; C3-C5-O6-H11 -65° | 0.072 |
| 4 | O1-C2-C3-Br4 -133°; C2-C3-C5-O6 57°; C3-C5-O6-H11 65° | 0.083 |
| 5 | O1-C2-C3-Br4 -128°; C2-C3-C5-O6 179°; C3-C5-O6-H11 -61° | 0.098 |